Deprotonation enthalpies, computed (gas phase, 298.15 K, ±2 kJ/mol)

**CN(C)CNC(=O)NCC(C)(C)C**

ion formed	atom	deprotonation enthalpy (kJ/mol)
CN(C)CNC(=O)[N-]CC(C)(C)C	N	1500.0
CN(C)C[N-]C(=O)NCC(C)(C)C	N	1502.0

**CN(C)CNC(=O)NCC(N)=O**

ion formed	atom	deprotonation enthalpy (kJ/mol)
CN(C)C[N-]C(=O)NCC(N)=O	N	1461.6
CN(C)CNC(=O)[N-]CC(N)=O	N	1463.3
CN(C)CNC(=O)NCC([NH-])=O	N	1474.6
CN(C)CNC(=O)N[CH-]C(N)=O	C	1518.3

**CN(C)CNC(=O)NCC1CC1**

ion formed	atom	deprotonation enthalpy (kJ/mol)
CN(C)CNC(=O)[N-]CC1CC1	N	1500.9
CN(C)C[N-]C(=O)NCC1CC1	N	1506.0